**Bonds broken and formed, computed (isolated molecules, 298.15 K, bond dissociation enthalpies in kJ/mol, ±2 kJ/mol)**

CN(C)c1nnsn1 + OO (hydrogen peroxide) → CO (methanol) + CN(O)c1nnsn1; broken C-N in CN(C)c1nnsn1 329, O-O in OO (hydrogen peroxide) 210; formed C-O in CO (methanol) 384, N-O in CN(O)c1nnsn1 227; ΔH 539 - 611 = -72 kJ/mol